Geometry of C#C[C@@H]1[C@H]2C[C@@H](N(C)C)CS[C@@H]2N[C@@H]1SC, C12H20N2S2 (calculated, gas phase, Å, at the energy minimum):

Rotational constants (GHz): 0.779, 0.256, 0.218

36
C12H20N2S2
C 2.890 1.073 0.881
C -0.839 0.388 0.336
H -1.302 0.096 1.279
C 1.248 0.614 2.806
C -3.506 -1.516 -1.478
H -4.537 0.835 -0.946
H 0.912 -0.835 0.562
H -3.362 1.036 -2.250
C -0.826 -0.125 -2.154
H 0.887 -0.091 4.930
C -3.472 0.845 -1.173
H -1.276 -0.733 -2.938
H -1.000 0.924 -2.401
H 4.310 -2.213 1.896
H -4.577 -1.519 -1.282
C 1.357 0.652 -0.874
S 0.956 -0.451 -2.248
H 3.275 2.093 0.946
N -2.895 -0.420 -0.751
H 2.632 -1.710 2.175
H -3.023 1.672 -0.628
H -3.092 -2.462 -1.134
H 3.368 1.099 -1.140
N 2.752 0.615 -0.504
H 3.307 -1.719 0.516
H 1.052 2.086 1.362
S 4.143 0.130 1.783
H 1.002 1.656 -1.155
H -1.166 -1.509 -0.569
C 3.519 -1.543 1.568
C -1.433 -0.471 -0.783
H -1.069 1.444 0.169
C 0.665 0.217 0.401
C 1.044 0.236 3.933
C 1.425 1.059 1.433
H -3.368 -1.453 -2.568